## Isomers of C10H13N3O2, calculated (isolated molecules, 298.15 K, ±3 kJ/mol)

isomer: ΔH relative to the lowest isomer listed (kJ/mol)
NC(=O)[C@@H](N)C(=O)NCc1ccccc1: 0.0
CC(=O)CNC(=O)Nc1ccc(N)cc1: 44.2
CC(=O)NNC(=O)Nc1ccc(C)cc1: 85.8
CC(=O)NNC(=O)NCc1ccccc1: 95.3